## Computed conformers (isolated molecules, atoms numbered as in the SMILES, hydrogens last, from a machine-learned potential, ±0.1 kcal/mol)

### O/N=C/N[C@@H]1CSC[C@]1(Cl)Cc1cncnc1

conformer	shape	relative energy (kcal/mol)
1	H18-O1-N2-C3 -179°; N2-C3-N4-C5 -15°; C3-N4-C5-C6 -137°; C8-C9-C11-C12 53°; C9-C11-C12-C13 -93°	0.00
2	H18-O1-N2-C3 177°; N2-C3-N4-C5 -17°; C3-N4-C5-C6 -91°; C8-C9-C11-C12 177°; C9-C11-C12-C13 86°	0.15
3	H18-O1-N2-C3 175°; N2-C3-N4-C5 -18°; C3-N4-C5-C6 -92°; C8-C9-C11-C12 179°; C9-C11-C12-C13 -93°	0.16
4	H18-O1-N2-C3 178°; N2-C3-N4-C5 14°; C3-N4-C5-C6 -72°; C8-C9-C11-C12 54°; C9-C11-C12-C13 89°	0.52

### O/N=C\N[C@@H]1CSC[C@@]1(Cl)Cc1cncnc1

conformer	shape	relative energy (kcal/mol)
1	H18-O1-N2-C3 -178°; N2-C3-N4-C5 160°; C3-N4-C5-C6 -82°; C8-C9-C11-C12 65°; C9-C11-C12-C13 -91°	0.00
2	H18-O1-N2-C3 -179°; N2-C3-N4-C5 161°; C3-N4-C5-C6 -87°; C8-C9-C11-C12 -58°; C9-C11-C12-C13 90°	0.50
3	H18-O1-N2-C3 179°; N2-C3-N4-C5 -165°; C3-N4-C5-C6 -156°; C8-C9-C11-C12 -58°; C9-C11-C12-C13 91°	1.85
4	H18-O1-N2-C3 179°; N2-C3-N4-C5 -166°; C3-N4-C5-C6 -155°; C8-C9-C11-C12 171°; C9-C11-C12-C13 80°	2.12

### O/N=C/N[C@@H]1CSCC[C@@H]1O

conformer	shape	relative energy (kcal/mol)
1	H12-O1-N2-C3 175°; N2-C3-N4-C5 -4°; C3-N4-C5-C6 -153°; C9-C10-O11-H23 -130°; N4 on C5 axial; O11 on C10 equatorial; hydrogen bond O11-H···N2 1.97 Å	0.00
2	H12-O1-N2-C3 -179°; N2-C3-N4-C5 -13°; C3-N4-C5-C6 -80°; C9-C10-O11-H23 -84°; N4 on C5 axial; O11 on C10 equatorial	0.61
3	H12-O1-N2-C3 -180°; N2-C3-N4-C5 -12°; C3-N4-C5-C6 -70°; C9-C10-O11-H23 66°; N4 on C5 equatorial; O11 on C10 axial	1.08
4	H12-O1-N2-C3 180°; N2-C3-N4-C5 -14°; C3-N4-C5-C6 -154°; C9-C10-O11-H23 -176°; N4 on C5 equatorial; O11 on C10 axial	1.44
5	H12-O1-N2-C3 177°; N2-C3-N4-C5 18°; C3-N4-C5-C6 58°; C9-C10-O11-H23 -164°; N4 on C5 equatorial; O11 on C10 axial; hydrogen bond O11-H···N2 1.84 Å	2.19

### O/N=C\N[C@@H]1CSCC[C@@H]1O

conformer	shape	relative energy (kcal/mol)
1	H12-O1-N2-C3 -178°; N2-C3-N4-C5 159°; C3-N4-C5-C6 -74°; C9-C10-O11-H23 72°; N4 on C5 equatorial; O11 on C10 axial	0.00
2	H12-O1-N2-C3 -179°; N2-C3-N4-C5 155°; C3-N4-C5-C6 50°; C9-C10-O11-H23 166°; N4 on C5 equatorial; O11 on C10 axial	1.49
3	H12-O1-N2-C3 177°; N2-C3-N4-C5 -159°; C3-N4-C5-C6 52°; C9-C10-O11-H23 70°; N4 on C5 equatorial; O11 on C10 axial	2.32
4	H12-O1-N2-C3 -180°; N2-C3-N4-C5 -29°; C3-N4-C5-C6 -59°; C9-C10-O11-H23 66°; N4 on C5 equatorial; O11 on C10 axial	2.66
5	H12-O1-N2-C3 178°; N2-C3-N4-C5 28°; C3-N4-C5-C6 -180°; C9-C10-O11-H23 156°; N4 on C5 equatorial; O11 on C10 axial	4.12

### O/N=C/NCc1ccccn1

conformer	shape	relative energy (kcal/mol)
1	H12-O1-N2-C3 179°; N2-C3-N4-C5 12°; C3-N4-C5-C6 168°; N4-C5-C6-C7 162°	0.00
2	H12-O1-N2-C3 179°; N2-C3-N4-C5 14°; C3-N4-C5-C6 71°; N4-C5-C6-C7 -121°	0.77
3	H12-O1-N2-C3 178°; N2-C3-N4-C5 14°; C3-N4-C5-C6 73°; N4-C5-C6-C7 -118°	0.78

### O/N=C/NCc1nnon1

conformer	shape	relative energy (kcal/mol)
1	H11-O1-N2-C3 177°; N2-C3-N4-C5 12°; C3-N4-C5-C6 64°; N4-C5-C6-N7 40°	0.00
2	H11-O1-N2-C3 -180°; N2-C3-N4-C5 -11°; C3-N4-C5-C6 -179°; N4-C5-C6-N7 42°	0.37
3	H11-O1-N2-C3 -179°; N2-C3-N4-C5 10°; C3-N4-C5-C6 -78°; N4-C5-C6-N7 -49°	1.41
4	H11-O1-N2-C3 -177°; N2-C3-N4-C5 -141°; C3-N4-C5-C6 68°; N4-C5-C6-N7 64°	1.87
5	H11-O1-N2-C3 177°; N2-C3-N4-C5 143°; C3-N4-C5-C6 -69°; N4-C5-C6-N7 74°	2.20